Conformers (calculated, gas phase, atoms numbered as in the SMILES, hydrogens last, ±0.4 kJ/mol):

**C=C(C)CC[C@H](N)Cl**

conformer: shape | ΔE (kJ/mol)
1: C1-C2-C4-C5 113°; C2-C4-C5-C6 -62°; C4-C5-C6-N7 -65°; C5-C6-N7-H19 -60° | 0.0
2: C1-C2-C4-C5 122°; C2-C4-C5-C6 -66°; C4-C5-C6-N7 66°; C5-C6-N7-H19 -60° | 0.2
3: C1-C2-C4-C5 -112°; C2-C4-C5-C6 175°; C4-C5-C6-N7 -173°; C5-C6-N7-H19 -58° | 2.1
4: C1-C2-C4-C5 -120°; C2-C4-C5-C6 63°; C4-C5-C6-N7 39°; C5-C6-N7-H19 175° | 7.1
5: C1-C2-C4-C5 -9°; C2-C4-C5-C6 -82°; C4-C5-C6-N7 65°; C5-C6-N7-H19 -53° | 7.5

**C=CC[C@H](Cl)CCC#N**

1: C1-C2-C3-C4 -119°; C2-C3-C4-Cl5 -172°; C3-C4-C6-C7 -176°; C4-C6-C7-C8 61° | 0.0
2: C1-C2-C3-C4 -116°; C2-C3-C4-Cl5 -63°; C3-C4-C6-C7 -176°; C4-C6-C7-C8 62° | 1.3
3: C1-C2-C3-C4 121°; C2-C3-C4-Cl5 -64°; C3-C4-C6-C7 -176°; C4-C6-C7-C8 62° | 2.3
4: C1-C2-C3-C4 118°; C2-C3-C4-Cl5 65°; C3-C4-C6-C7 -175°; C4-C6-C7-C8 176° | 3.9
5: C1-C2-C3-C4 -114°; C2-C3-C4-Cl5 68°; C3-C4-C6-C7 -172°; C4-C6-C7-C8 62° | 4.5

**C=CC[C@H](Cl)CCC(=O)OC**

1: C1-C2-C3-C4 -117°; C2-C3-C4-Cl5 -63°; C3-C4-C6-C7 -177°; C4-C6-C7-C8 174°; C6-C7-C8-O9 0° | 0.0
2: C1-C2-C3-C4 -118°; C2-C3-C4-Cl5 -170°; C3-C4-C6-C7 -176°; C4-C6-C7-C8 178°; C6-C7-C8-O9 -3° | 0.4
3: C1-C2-C3-C4 -122°; C2-C3-C4-Cl5 -177°; C3-C4-C6-C7 57°; C4-C6-C7-C8 178°; C6-C7-C8-O9 2° | 1.4
4: C1-C2-C3-C4 122°; C2-C3-C4-Cl5 -64°; C3-C4-C6-C7 -177°; C4-C6-C7-C8 175°; C6-C7-C8-O9 -1° | 1.9
5: C1-C2-C3-C4 -115°; C2-C3-C4-Cl5 67°; C3-C4-C6-C7 -173°; C4-C6-C7-C8 176°; C6-C7-C8-O9 -2° | 3.8

**C=CC[C@H](Cl)CCC(C)=O**

1: C1-C2-C3-C4 -124°; C2-C3-C4-Cl5 -174°; C3-C4-C6-C7 -178°; C4-C6-C7-C8 67°; C6-C7-C8-C9 -174° | 0.0
2: C1-C2-C3-C4 -116°; C2-C3-C4-Cl5 -62°; C3-C4-C6-C7 -177°; C4-C6-C7-C8 68°; C6-C7-C8-C9 -172° | 0.4
3: C1-C2-C3-C4 123°; C2-C3-C4-Cl5 -64°; C3-C4-C6-C7 -177°; C4-C6-C7-C8 67°; C6-C7-C8-C9 -173° | 1.4
4: C1-C2-C3-C4 -115°; C2-C3-C4-Cl5 67°; C3-C4-C6-C7 -172°; C4-C6-C7-C8 69°; C6-C7-C8-C9 -174° | 3.9
5: C1-C2-C3-C4 110°; C2-C3-C4-Cl5 -173°; C3-C4-C6-C7 -178°; C4-C6-C7-C8 175°; C6-C7-C8-C9 177° | 5.4

**C=CC[C@H](Cl)CCC(F)(F)F**

1: C1-C2-C3-C4 -118°; C2-C3-C4-Cl5 -172°; C3-C4-C6-C7 -177°; C4-C6-C7-C8 175°; C6-C7-C8-F9 -60° | 0.0
2: C1-C2-C3-C4 -116°; C2-C3-C4-Cl5 -64°; C3-C4-C6-C7 -177°; C4-C6-C7-C8 175°; C6-C7-C8-F9 -60° | 0.2
3: C1-C2-C3-C4 -121°; C2-C3-C4-Cl5 -177°; C3-C4-C6-C7 58°; C4-C6-C7-C8 179°; C6-C7-C8-F9 -180° | 1.2
4: C1-C2-C3-C4 -118°; C2-C3-C4-Cl5 -66°; C3-C4-C6-C7 59°; C4-C6-C7-C8 179°; C6-C7-C8-F9 -60° | 3.0
5: C1-C2-C3-C4 123°; C2-C3-C4-Cl5 68°; C3-C4-C6-C7 -57°; C4-C6-C7-C8 -64°; C6-C7-C8-F9 -51° | 4.0